# Geometry, calculated (gas phase, Å, at the energy minimum)

## C#CC[C@H](CN)C(=O)NCNC(C)=O, C9H15N3O2

Rotational constants (GHz): 1.436, 0.340, 0.311

29
C#CC[C@H](CN)C(=O)NCNC(C)=O C9H15N3O2
C 3.824 2.890 1.377
C 3.337 1.966 0.775
C 2.697 0.859 0.068
C 1.219 1.149 -0.250
C 0.421 1.539 0.997
N 0.582 0.559 2.077
C 0.626 -0.036 -0.995
O 0.475 -0.025 -2.211
N 0.295 -1.104 -0.233
C -0.406 -2.209 -0.842
N -1.716 -1.854 -1.334
C -2.726 -1.622 -0.448
C -4.014 -1.117 -1.047
O -2.605 -1.856 0.743
H 4.272 3.702 1.894
H 2.770 -0.046 0.672
H 3.228 0.664 -0.864
H 1.176 1.981 -0.952
H 0.727 2.544 1.295
H -0.637 1.580 0.736
H 1.456 0.718 2.562
H -0.154 0.669 2.761
H 0.270 -0.966 0.772
H -0.517 -2.988 -0.096
H 0.173 -2.576 -1.685
H -1.748 -1.399 -2.230
H -4.476 -0.424 -0.351
H -3.866 -0.634 -2.010
H -4.686 -1.962 -1.182

## Cl[C@H](CCc1ccccc1)[C@H]1CO1, C11H13ClO

Rotational constants (GHz): 1.076, 0.419, 0.382

26
Cl[C@H](CCc1ccccc1)[C@H]1CO1 C11H13ClO
Cl -2.372 1.389 -1.306
C -1.102 1.372 -0.033
C -1.407 0.308 1.006
C -1.414 -1.119 0.454
C -0.096 -1.496 -0.165
C 1.004 -1.795 0.640
C 2.239 -2.095 0.078
C 2.391 -2.104 -1.306
C 1.302 -1.811 -2.118
C 0.069 -1.507 -1.550
C -1.020 2.734 0.580
C 0.270 3.237 1.050
O -0.316 3.722 -0.161
H -0.171 1.158 -0.555
H -2.368 0.530 1.474
H -0.638 0.390 1.779
H -1.646 -1.801 1.273
H -2.210 -1.216 -0.284
H 0.891 -1.801 1.718
H 3.079 -2.329 0.716
H 3.349 -2.342 -1.745
H 1.411 -1.821 -3.193
H -0.776 -1.271 -2.184
H -1.927 3.091 1.055
H 1.154 2.626 0.913
H 0.302 3.950 1.864

## Cl[C@H](CCc1ccccc1)[C@@H]1CO1, C11H13ClO

Rotational constants (GHz): 1.053, 0.428, 0.384

26
Cl[C@H](CCc1ccccc1)[C@@H]1CO1 C11H13ClO
Cl -1.752 -2.336 -0.439
C -0.398 -1.296 -1.009
C -0.921 0.026 -1.533
C -1.612 0.884 -0.471
C -0.700 1.207 0.682
C -0.836 0.559 1.908
C 0.041 0.825 2.956
C 1.069 1.745 2.789
C 1.214 2.398 1.569
C 0.336 2.130 0.526
C 0.348 -2.064 -2.059
C 1.515 -2.863 -1.711
O 1.661 -1.572 -2.320
H 0.245 -1.142 -0.145
H -1.606 -0.165 -2.362
H -0.057 0.562 -1.933
H -1.951 1.808 -0.943
H -2.497 0.364 -0.105
H -1.632 -0.163 2.039
H -0.081 0.313 3.901
H 1.750 1.953 3.602
H 2.010 3.117 1.431
H 0.455 2.643 -0.421
H -0.225 -2.325 -2.943
H 1.800 -3.696 -2.338
H 1.824 -2.912 -0.674

## CC#CC/C(=N\O)c1cccs1, C9H9NOS

Rotational constants (GHz): 1.027, 0.578, 0.408

21
CC#CC/C(=N\O)c1cccs1 C9H9NOS
C 0.619 -0.978 3.563
C 0.924 -0.890 2.138
C 1.181 -0.816 0.963
C 1.475 -0.709 -0.467
C 0.853 0.522 -1.081
N 1.507 1.560 -1.458
O 2.879 1.443 -1.220
C -0.591 0.555 -1.282
C -1.504 -0.401 -0.912
C -2.835 -0.050 -1.258
C -2.902 1.163 -1.883
S -1.362 1.888 -2.055
H -0.255 -0.377 3.807
H 1.456 -0.618 4.159
H 0.415 -2.008 3.850
H 1.088 -1.586 -0.988
H 2.550 -0.676 -0.625
H 3.210 2.279 -1.557
H -1.232 -1.306 -0.392
H -3.697 -0.665 -1.051
H -3.779 1.669 -2.251